Computed acidities of C=CCCCCC#N (gas phase, 298.15 K, ±0.02 eV)

| ion formed | atom | deprotonation enthalpy (eV) |
| --- | --- | --- |
| C=CCCC[CH-]C#N | C | 16.169 |